Reaction enthalpies from bond strengths, computed (isolated molecules, 298.15 K, bond dissociation enthalpies in kJ/mol, ±2 kJ/mol)

C=Cc1cnc(SC)nc1 + hydrogen, [H][H] → C=Cc1cnc(S)nc1 + methane, C: ΔH -54.0 kJ/mol
  broken: S-C in C=Cc1cnc(SC)nc1 323.6, H-H in hydrogen, [H][H] 435.4
  formed: S-H in C=Cc1cnc(S)nc1 375.0, C-H in methane, C 438.0

C=Cc1cncnc1 + hydrogen peroxide, OO → Oc1cncnc1 + vinyl alcohol, C=CO: ΔH -224.6 kJ/mol
  broken: C-C in C=Cc1cncnc1 489.6, O-O in hydrogen peroxide, OO 209.5
  formed: C-O in Oc1cncnc1 464.9, C-O in vinyl alcohol, C=CO 458.8

C=Cc1ncc(C(F)(F)F)cn1 + hydrogen fluoride, F → C=CF + FC(F)(F)c1cncnc1: ΔH 77.6 kJ/mol
  broken: C-C in C=Cc1ncc(C(F)(F)F)cn1 485.4, F-H in hydrogen fluoride, F 570.3
  formed: C-F in C=CF 519.4, C-H in FC(F)(F)c1cncnc1 458.7